Acidities of O=C(CCF)NCc1ccc(F)cc1, calculated (gas phase, 298.15 K, ±2 kJ/mol):

ion formed                 atom  deprotonation enthalpy (kJ/mol)
O=C(CCF)[N-]Cc1ccc(F)cc1   N     1454.7
O=C([CH-]CF)NCc1ccc(F)cc1  C     1502.3